Calculated effects of one substituent (gas phase, 298.15 K, from a machine-learned potential, ±2 kJ/mol)

**Bond dissociation enthalpy**

substituent: molecule; product; bond dissociation enthalpy (kJ/mol)
isopropyl: CC(=O)c1ccc(C(C)C)o1; CC(=O)c1c[c]c(C(C)C)o1 + [H]; 502
dimethylamino: CC(=O)c1ccc(N(C)C)o1; CC(=O)c1c[c]c(N(C)C)o1 + [H]; 504
methoxycarbonyl: COC(=O)c1ccc(C(C)=O)o1; COC(=O)c1[c]cc(C(C)=O)o1 + [H]; 505
carboxy: CC(=O)c1ccc(C(=O)O)o1; CC(=O)c1c[c]c(C(=O)O)o1 + [H]; 506
acetoxy: CC(=O)Oc1ccc(C(C)=O)o1; CC(=O)Oc1[c]cc(C(C)=O)o1 + [H]; 507

acetyl: CC(=O)C(NC(=O)c1ccccc1)C(N)=O; CC(=O)C(NC(=O)c1c[c]ccc1)C(N)=O + [H]; 472
ethyl: CCC(NC(=O)c1ccccc1)C(N)=O; CCC(NC(=O)c1c[c]ccc1)C(N)=O + [H]; 472
hydroxymethyl: NC(=O)C(CO)NC(=O)c1ccccc1; NC(=O)C(CO)NC(=O)c1c[c]ccc1 + [H]; 472
H: NC(=O)CNC(=O)c1ccccc1; NC(=O)CNC(=O)c1c[c]ccc1 + [H]; 473
bromo: NC(=O)C(Br)NC(=O)c1ccccc1; NC(=O)C(Br)NC(=O)c1c[c]ccc1 + [H]; 473

**Deprotonation enthalpy**

substituent: molecule; product; deprotonation enthalpy (kJ/mol)
trifluoromethyl: COC(=O)c1cc(C(F)(F)F)[nH]n1; COC(=O)c1cc(C(F)(F)F)[n-]n1; 1378
chloro: COC(=O)c1cc(Cl)[nH]n1; COC(=O)c1cc(Cl)[n-]n1; 1394
hydroxymethyl: COC(=O)c1cc(CO)[nH]n1; COC(=O)c1cc(CO)[n-]n1; 1408
vinyl: C=Cc1cc(C(=O)OC)n[nH]1; C=Cc1cc(C(=O)OC)n[n-]1; 1418
ethyl: CCc1cc(C(=O)OC)n[nH]1; CCc1cc(C(=O)OC)n[n-]1; 1436